## Proton affinities of CBOC(F)(F)F (calculated, gas phase, 298.15 K, ±0.4 kcal/mol)

ion formed: atom; proton affinity (kcal/mol)
- CB[OH+]C(F)(F)F: O; 158.3